# Computed isomers (gas phase, 298.15 K)

## C16H23BN2O2 (±4 kJ/mol)

| isomer | enthalpy above the lowest of these (kJ/mol) |
| --- | --- |
| OB(O)c1cccc(/C=N/[C@@H]2CCN[C@@H]3CCCC[C@H]23)c1 | 0 |
| C#CC1(CCc2ccnc(B(O)O)n2)CCCCCCC1 | 158 |

## C3H6N2O2 (±1.4 kJ/mol)

| isomer | enthalpy above the lowest of these (kJ/mol) |
| --- | --- |
| N=C(N)CC(=O)O | 0 |
| N#C[C@@](N)(O)CO | 114 |
| CC(=O)O/N=C\N | 170 |
| CN(CC=O)N=O | 323 |
| C/C=N/C[N+](=O)[O-] | 384 |

## C10H13N3S2 (±3 kJ/mol)

| isomer | enthalpy above the lowest of these (kJ/mol) |
| --- | --- |
| CNc1cc(CN)cc2nc(SC)sc12 | 0 |
| C(=N\[C@@H]1CCCSCS1)/c1cccnn1 | 188 |

## C9H16O2 (±0.9 kJ/mol)

| isomer | enthalpy above the lowest of these (kJ/mol) |
| --- | --- |
| COC[C@@H]1C[C@@H]1/C=C\CCO | 0 |
| COC[C@@H]1C[C@@H]1/C=C/CCO | 2 |
| COC[C@@H]1C[C@H]1/C=C\CCO | 5 |
| COC[C@@H]1C[C@H]1/C=C/CCO | 7 |

## C11H20O (±0.9 kJ/mol)

| isomer | enthalpy above the lowest of these (kJ/mol) |
| --- | --- |
| CCO[C@@H]1CCC[C@@H]2CCC[C@H]21 | 0 |
| CCO[C@@H]1CCC[C@H]2CCC[C@@H]21 | 2 |
| CCO[C@@H]1CCC[C@@H]2CCC[C@@H]21 | 3 |
| CCO[C@@H]1CCC[C@H]2CCC[C@H]21 | 3 |

## C3H7BN2O5 (±2 kJ/mol)

| isomer | enthalpy above the lowest of these (kJ/mol) |
| --- | --- |
| COC(=O)NC(=O)NB(O)O | 0 |
| O=C(O)CNC(=O)NB(O)O | 5 |
| NC(=O)N[C@@H](B(O)O)C(=O)O | 89 |
| CC(=O)NN(B(O)O)C(=O)O | 112 |
| O=C(C[N+](=O)[O-])NCB(O)O | 460 |
| N=C(CB(O)O)OC[N+](=O)[O-] | 503 |